# Bonds broken and formed (calculated, gas phase, 298.15 K, bond dissociation enthalpies in kJ/mol, ±2 kJ/mol)

C=Cc1c[nH]c(C(=O)O)n1 + hydrogen ([H][H]) → C=Cc1c[nH]cn1 + formic acid (O=CO): ΔH 7.9 kJ/mol
  broken: C-C in C=Cc1c[nH]c(C(=O)O)n1 471.5, H-H in hydrogen ([H][H]) 435.4
  formed: C-H in C=Cc1c[nH]cn1 487.4, C-H in formic acid (O=CO) 411.6